**Computed electron affinities of radicals (gas phase, 298.15 K, from a machine-learned potential, ±2 kJ/mol)**

radical: anion | electron affinity (kJ/mol)
CO[CH]S(=O)(=O)NCc1ccccc1: CO[CH-]S(=O)(=O)NCc1ccccc1 | 176.3
CO[CH]S(=O)(=O)NCSC: CO[CH-]S(=O)(=O)NCSC | 181.7
CO[CH]S(=O)(=O)NCS: CO[CH-]S(=O)(=O)NCS | 192.6
CO[CH]S(=O)(=O)NCS(C)(=O)=O: CO[CH-]S(=O)(=O)NCS(C)(=O)=O | 223.6
COCS(=O)(=O)N[CH]S(C)(=O)=O: COCS(=O)(=O)N[CH-]S(C)(=O)=O | 231.4
CS(=O)(=O)[CH]NS(=O)(=O)CBr: CS(=O)(=O)[CH-]NS(=O)(=O)CBr | 250.5
[CH2]S(=O)(=O)CNS(=O)(=O)COC: [CH2-]S(=O)(=O)CNS(=O)(=O)COC | 271.0
COCS(=O)(=O)NC[S]: COCS(=O)(=O)NC[S-] | 271.4
CS(=O)(=O)[CH]NS(=O)(=O)CC#N: CS(=O)(=O)[CH-]NS(=O)(=O)CC#N | 279.6
CS(=O)(=O)CNS(=O)(=O)[CH]Br: CS(=O)(=O)CNS(=O)(=O)[CH-]Br | 284.8
[CH2]S(=O)(=O)CNS(=O)(=O)CBr: [CH2-]S(=O)(=O)CNS(=O)(=O)CBr | 293.2
COCS(=O)(=O)[N]Cc1ccccc1: COCS(=O)(=O)[N-]Cc1ccccc1 | 306.9
[CH2]S(=O)(=O)CNS(=O)(=O)CC#N: [CH2-]S(=O)(=O)CNS(=O)(=O)CC#N | 307.5
COCS(=O)(=O)[N]CSC: COCS(=O)(=O)[N-]CSC | 324.6
COCS(=O)(=O)[N]CS: COCS(=O)(=O)[N-]CS | 327.4
CS(=O)(=O)CNS(=O)(=O)[CH]C#N: CS(=O)(=O)CNS(=O)(=O)[CH-]C#N | 351.3
COCS(=O)(=O)[N]CS(C)(=O)=O: COCS(=O)(=O)[N-]CS(C)(=O)=O | 373.9
CS(=O)(=O)C[N]S(=O)(=O)CBr: CS(=O)(=O)C[N-]S(=O)(=O)CBr | 398.2
CS(=O)(=O)C[N]S(=O)(=O)CC#N: CS(=O)(=O)C[N-]S(=O)(=O)CC#N | 425.6